## Conformers (calculated, gas phase, atoms numbered as in the SMILES, hydrogens last, from a machine-learned potential, ±0.1 kcal/mol)

### N#CCO/C=C/c1ccc(F)cc1

{"conformer": "1", "shape": "C2-C3-O4-C5 72°; C3-O4-C5-C6 -3°; C5-C6-C7-C8 -28°", "delta_e_kcal_per_mol": 0.00}
{"conformer": "2", "shape": "C2-C3-O4-C5 -178°; C3-O4-C5-C6 -1°; C5-C6-C7-C8 154°", "delta_e_kcal_per_mol": 0.82}
{"conformer": "3", "shape": "C2-C3-O4-C5 -65°; C3-O4-C5-C6 -156°; C5-C6-C7-C8 -158°", "delta_e_kcal_per_mol": 1.40}
{"conformer": "4", "shape": "C2-C3-O4-C5 -69°; C3-O4-C5-C6 155°; C5-C6-C7-C8 -24°", "delta_e_kcal_per_mol": 1.67}
{"conformer": "5", "shape": "C2-C3-O4-C5 -174°; C3-O4-C5-C6 -154°; C5-C6-C7-C8 22°", "delta_e_kcal_per_mol": 2.72}

### N#CCO/C=C/c1ccccc1

{"conformer": "1", "shape": "C2-C3-O4-C5 72°; C3-O4-C5-C6 -4°; C5-C6-C7-C8 153°", "delta_e_kcal_per_mol": 0.00}
{"conformer": "2", "shape": "C2-C3-O4-C5 -178°; C3-O4-C5-C6 -1°; C5-C6-C7-C8 -23°", "delta_e_kcal_per_mol": 0.70}
{"conformer": "3", "shape": "C2-C3-O4-C5 -65°; C3-O4-C5-C6 -155°; C5-C6-C7-C8 21°", "delta_e_kcal_per_mol": 1.43}
{"conformer": "4", "shape": "C2-C3-O4-C5 69°; C3-O4-C5-C6 -155°; C5-C6-C7-C8 20°", "delta_e_kcal_per_mol": 1.68}
{"conformer": "5", "shape": "C2-C3-O4-C5 -174°; C3-O4-C5-C6 -153°; C5-C6-C7-C8 -158°", "delta_e_kcal_per_mol": 2.68}